Conformers (computed, isolated molecules, atoms numbered as in the SMILES, hydrogens last, machine-learned potential, ±0.4 kJ/mol):

NC[C@@H](CCF)c1ccc([N+](=O)[O-])cc1

conformer  shape                                                                                      relative energy (kJ/mol)
1          H16-N1-C2-C3 -59°; N1-C2-C3-C4 177°; C2-C3-C4-C5 -175°; C3-C4-C5-F6 59°; C2-C3-C7-C8 123°  0.0
2          H16-N1-C2-C3 -173°; N1-C2-C3-C4 62°; C2-C3-C4-C5 -174°; C3-C4-C5-F6 60°; C2-C3-C7-C8 119°  1.6
3          H16-N1-C2-C3 69°; N1-C2-C3-C4 175°; C2-C3-C4-C5 -175°; C3-C4-C5-F6 178°; C2-C3-C7-C8 112°  2.9
4          H16-N1-C2-C3 85°; N1-C2-C3-C4 -50°; C2-C3-C4-C5 -61°; C3-C4-C5-F6 73°; C2-C3-C7-C8 120°    3.7
5          H16-N1-C2-C3 56°; N1-C2-C3-C4 -180°; C2-C3-C4-C5 -64°; C3-C4-C5-F6 -57°; C2-C3-C7-C8 123°  5.6

O=C(CCCO)O/N=C\C1CC1

conformer  shape                                                                                                                    relative energy (kJ/mol)
1          O1-C2-C3-C4 2°; C2-C3-C4-C5 84°; C3-C4-C5-O6 -51°; C4-C5-O6-H19 -38°; O1-C2-O7-N8 179°; hydrogen bond O6-H···O1 2.11 Å   0.0
2          O1-C2-C3-C4 -5°; C2-C3-C4-C5 -83°; C3-C4-C5-O6 50°; C4-C5-O6-H19 41°; O1-C2-O7-N8 -177°; hydrogen bond O6-H···O1 2.13 Å  0.1
3          O1-C2-C3-C4 20°; C2-C3-C4-C5 78°; C3-C4-C5-O6 -50°; C4-C5-O6-H19 -46°; O1-C2-O7-N8 5°; hydrogen bond O6-H···O1 2.26 Å    2.4
4          O1-C2-C3-C4 -6°; C2-C3-C4-C5 -82°; C3-C4-C5-O6 50°; C4-C5-O6-H19 40°; O1-C2-O7-N8 0°; hydrogen bond O6-H···O1 2.14 Å     2.5
5          O1-C2-C3-C4 -28°; C2-C3-C4-C5 71°; C3-C4-C5-O6 -86°; C4-C5-O6-H19 50°; O1-C2-O7-N8 -2°; hydrogen bond O6-H···O1 1.87 Å   3.8

C=C[C@H]1C=C[C@@H](C(=O)OC)C=C1

conformer  shape                                                    relative energy (kJ/mol)
1          C1-C2-C3-C4 118°; C5-C6-C7-O8 8°; C6-C7-O9-C10 -179°     0.0
2          C1-C2-C3-C4 -16°; C5-C6-C7-O8 2°; C6-C7-O9-C10 -180°     3.0
3          C1-C2-C3-C4 -12°; C5-C6-C7-O8 124°; C6-C7-O9-C10 179°    3.8
4          C1-C2-C3-C4 -114°; C5-C6-C7-O8 -177°; C6-C7-O9-C10 180°  5.7

CC/C=C/[C@@H](O)c1ccc(C#N)cc1

conformer  shape                                                                    relative energy (kJ/mol)
1          C1-C2-C3-C4 -117°; C3-C4-C5-O6 119°; C4-C5-O6-H23 -50°; C4-C5-C7-C8 64°  0.0
2          C1-C2-C3-C4 -1°; C3-C4-C5-O6 117°; C4-C5-O6-H23 -50°; C4-C5-C7-C8 68°    0.2
3          C1-C2-C3-C4 116°; C3-C4-C5-O6 115°; C4-C5-O6-H23 -49°; C4-C5-C7-C8 68°   0.4
4          C1-C2-C3-C4 -117°; C3-C4-C5-O6 125°; C4-C5-O6-H23 177°; C4-C5-C7-C8 95°  5.0
5          C1-C2-C3-C4 0°; C3-C4-C5-O6 124°; C4-C5-O6-H23 176°; C4-C5-C7-C8 97°     5.1

CC/C=C\[C@@H](O)c1ccc(C#N)cc1

conformer  shape                                                                    relative energy (kJ/mol)
1          C1-C2-C3-C4 114°; C3-C4-C5-O6 122°; C4-C5-O6-H23 -49°; C4-C5-C7-C8 72°   0.0
2          C1-C2-C3-C4 -123°; C3-C4-C5-O6 126°; C4-C5-O6-H23 -50°; C4-C5-C7-C8 62°  0.2
3          C1-C2-C3-C4 -125°; C3-C4-C5-O6 122°; C4-C5-O6-H23 -49°; C4-C5-C7-C8 69°  0.3
4          C1-C2-C3-C4 110°; C3-C4-C5-O6 140°; C4-C5-O6-H23 179°; C4-C5-C7-C8 97°   3.2

CC(=O)OCSC(=O)CO

conformer  shape                                                                                                                       relative energy (kJ/mol)
1          C1-C2-O4-C5 179°; C2-O4-C5-S6 -76°; O4-C5-S6-C7 115°; C5-S6-C7-O8 16°; S6-C7-C9-O10 -167°; hydrogen bond O10-H···O8 2.12 Å  0.0
2          C1-C2-O4-C5 -177°; C2-O4-C5-S6 179°; O4-C5-S6-C7 -82°; C5-S6-C7-O8 -4°; S6-C7-C9-O10 174°; hydrogen bond O10-H···O8 2.08 Å  0.5
3          C1-C2-O4-C5 -178°; C2-O4-C5-S6 179°; O4-C5-S6-C7 -82°; C5-S6-C7-O8 -3°; S6-C7-C9-O10 176°; hydrogen bond O10-H···O8 2.07 Å  0.5
4          C1-C2-O4-C5 179°; C2-O4-C5-S6 -86°; O4-C5-S6-C7 -178°; C5-S6-C7-O8 3°; S6-C7-C9-O10 -174°; hydrogen bond O10-H···O8 2.07 Å  6.7